## Conformers, calculated (isolated molecules, atoms numbered as in the SMILES, hydrogens last, ±0.004 eV)

### CO/C=C/[C@@H]1C[C@@H]1c1ccc(N)cc1

conformer: shape | energy above the lowest (eV)
1: C1-O2-C3-C4 1°; C3-C4-C5-C6 -148°; C6-C7-C8-C9 43°; C10-C11-N12-H26 156° | 0.000
2: C1-O2-C3-C4 -1°; C3-C4-C5-C6 -32°; C6-C7-C8-C9 25°; C10-C11-N12-H26 -27° | 0.044
3: C1-O2-C3-C4 157°; C3-C4-C5-C6 -145°; C6-C7-C8-C9 -140°; C10-C11-N12-H26 27° | 0.117
4: C1-O2-C3-C4 165°; C3-C4-C5-C6 -144°; C6-C7-C8-C9 41°; C10-C11-N12-H26 156° | 0.119
5: C1-O2-C3-C4 -153°; C3-C4-C5-C6 14°; C6-C7-C8-C9 36°; C10-C11-N12-H26 27° | 0.157

### CO/C=C\[C@@H]1C[C@@H]1c1ccc(N)cc1

1: C1-O2-C3-C4 171°; C3-C4-C5-C6 -148°; C6-C7-C8-C9 38°; C10-C11-N12-H26 27° | 0.000
2: C1-O2-C3-C4 -176°; C3-C4-C5-C6 -146°; C6-C7-C8-C9 42°; C10-C11-N12-H26 -156° | 0.003
3: C1-O2-C3-C4 167°; C3-C4-C5-C6 -149°; C6-C7-C8-C9 33°; C10-C11-N12-H26 -156° | 0.003

### CO/C=C\[C@@H]1C[C@H]1c1ccc(N)cc1

1: C1-O2-C3-C4 168°; C3-C4-C5-C6 -159°; C6-C7-C8-C9 122°; C10-C11-N12-H26 -156° | 0.000
2: C1-O2-C3-C4 -176°; C3-C4-C5-C6 153°; C6-C7-C8-C9 126°; C10-C11-N12-H26 -156° | 0.043
3: C1-O2-C3-C4 -178°; C3-C4-C5-C6 -39°; C6-C7-C8-C9 35°; C10-C11-N12-H26 -155° | 0.045
4: C1-O2-C3-C4 -164°; C3-C4-C5-C6 140°; C6-C7-C8-C9 -54°; C10-C11-N12-H26 27° | 0.045
5: C1-O2-C3-C4 -166°; C3-C4-C5-C6 32°; C6-C7-C8-C9 129°; C10-C11-N12-H26 -156° | 0.060